Bond dissociation enthalpy by substituent (calculated, isolated molecules, 298.15 K, from a machine-learned potential, ±2 kJ/mol):

substituent: molecule | product | bond dissociation enthalpy (kJ/mol)
carboxy: CC(=O)COC(=O)NCC(=O)O | CC(=O)[CH]OC(=O)NCC(=O)O + [H] | 372.8
ethyl: CCCNC(=O)OCC(C)=O | CCCNC(=O)O[CH]C(C)=O + [H] | 375.8
acetyl: CC(=O)CNC(=O)OCC(C)=O | CC(=O)[CH]OC(=O)NCC(C)=O + [H] | 371.4
phenyl: CC(=O)COC(=O)NCc1ccccc1 | CC(=O)[CH]OC(=O)NCc1ccccc1 + [H] | 376.0
bromo: CC(=O)COC(=O)NCBr | CC(=O)[CH]OC(=O)NCBr + [H] | 377.5

bromo: C#CCC(=N)Br | C#C[CH2] + N=[C]Br | 324.7
4-cyanophenyl: C#CCC(=N)c1ccc(C#N)cc1 | C#C[CH2] + N#Cc1ccc([C]=N)cc1 | 325.8
mercapto: C#CCC(=N)S | C#C[CH2] + N=[C]S | 313.7
4-methylphenyl: C#CCC(=N)c1ccc(C)cc1 | C#C[CH2] + Cc1ccc([C]=N)cc1 | 323.6
methoxy: C#CCC(=N)OC | C#C[CH2] + CO[C]=N | 349.0

methoxymethyl: C=C(C)CC(N)(O)COC | C=C(C)[CH]C(N)(O)COC + [H] | 374.0
carboxy: C=C(C)CC(N)(O)C(=O)O | C=C(C)[CH]C(N)(O)C(=O)O + [H] | 375.6
2-hydroxyethyl: C=C(C)CC(N)(O)CCO | C=C(C)[CH]C(N)(O)CCO + [H] | 381.1
cyclopropyl: C=C(C)CC(N)(O)C1CC1 | C=C(C)[CH]C(N)(O)C1CC1 + [H] | 382.0
bromo: C=C(C)CC(N)(O)Br | C=C(C)[CH]C(N)(O)Br + [H] | 377.9